Computed isomers (gas phase, 298.15 K)

C6H11N4OPS (±0.2 kcal/mol):

isomer: enthalpy above the lowest of these (kcal/mol)
- CP(C)[C@@](C)(/C=N/O)c1nnsn1: 0.0
- CP(C)[C@@](C)(/C=N\O)c1nnsn1: 1.4

C5H6N2O2S (±0.5 kcal/mol):

- NC(=O)c1csc(CO)n1: 0.0
- CC(=O)Oc1csc(N)n1: 3.9
- CCc1csc([N+](=O)[O-])n1: 78.1

C12H11NO3 (±0.7 kcal/mol):

- CC(=O)[C@@H]1C(=O)NC(=O)[C@H]1c1ccccc1: 0.0
- O=C1NC(=O)[C@@H](c2ccccc2)[C@@H]1[C@@H]1CO1: 29.3
- O=C1C=CC[C@@H](c2ccc([N+](=O)[O-])cc2)C1: 90.9
- O=N[C@@H](Cc1ccco1)Oc1ccccc1: 100.1

C13H17N5O2S (±0.3 kcal/mol):

- NC(=O)c1cnnc(C(=O)N[C@@]23CCCC[C@@H]2CCS3)n1: 0.0
- NC(=O)c1cnnc(C(=O)N[C@@]23CCCC[C@H]2CCS3)n1: 2.8